# Tautomers, computed (gas phase, 298.15 K, ±0.4 kcal/mol)

| tautomer A | tautomer B | ΔH (A to B) (kcal/mol) | ΔG (A to B) (kcal/mol) | B at equilibrium (%) |
| --- | --- | --- | --- | --- |
| O=[N+]([O-])CNCCO | [O-][N+](O)=CNCCO | 12.0 | 10.9 | <1 |